Computed positions (Å) and forces (kJ/mol/Å, ±0.9), a distorted molecule. Atoms in the order of the SMILES, hydrogens last

OB(O)COCCc1ccccc1:

Energy above the relaxed shape: 35.6 kJ/mol

atom,x (Å),y (Å),z (Å),Fx (kJ/mol/Å),Fy (kJ/mol/Å),Fz (kJ/mol/Å)
O1,2.313,0.777,1.855,30.8,63.1,11.2
B2,2.593,-0.528,2.019,-147.8,-117.0,-47.8
O3,3.733,-0.974,2.577,49.0,24.5,10.9
C4,1.492,-1.631,1.545,31.5,23.2,143.5
O5,0.308,-0.916,1.254,-32.9,16.5,-42.2
C6,-0.683,-1.697,0.607,76.3,16.7,5.1
C7,-1.833,-0.823,0.226,-110.2,90.2,94.7
C8,-1.463,0.303,-0.712,-16.8,-172.8,-80.5
C9,-1.385,0.058,-2.115,-25.2,-42.5,115.3
C10,-0.968,1.042,-2.992,-37.2,-132.2,-13.7
C11,-0.644,2.273,-2.495,53.2,176.2,-22.0
C12,-0.719,2.538,-1.139,50.2,58.0,142.4
C13,-1.113,1.511,-0.213,78.3,263.1,-173.9
H14,1.444,0.935,1.475,0.5,-27.1,-3.8
H15,4.304,-0.232,2.789,14.6,-6.4,9.2
H16,1.855,-2.164,0.670,0.8,-25.8,-17.1
H17,1.278,-2.370,2.376,37.0,48.1,-84.0
H18,-0.273,-2.145,-0.295,26.5,-17.8,-18.8
H19,-0.981,-2.493,1.276,-26.9,-33.5,19.7
H20,-2.612,-1.459,-0.210,6.7,13.4,5.1
H21,-2.253,-0.364,1.173,31.8,-53.4,-95.6
H22,-1.659,-0.953,-2.424,12.2,35.8,-24.2
H23,-0.882,0.818,-4.043,-4.2,6.3,-10.7
H24,-0.313,3.056,-3.199,-17.9,-39.5,53.9
H25,-0.372,3.551,-0.742,-66.2,-148.8,-58.5
H26,-1.117,1.780,0.812,-14.3,-18.4,81.6